Distorted molecules: calculated positions (Å) and forces (eV/Å, ±0.009); atoms in the order of the SMILES, hydrogens last

## CC(=O)NCO[P@](=O)(O)OP(=O)(O)O

Energy above the relaxed shape: 1.14 eV

23
positions, forces
C -2.49 -1.72 0.12 -1.85 1.76 1.75
C -1.43 -0.78 0.81 -1.15 -7.28 -1.46
O -1.62 0.34 1.08 -0.10 4.16 1.12
N -0.35 -1.56 1.18 1.78 2.95 0.78
C 0.88 -0.85 1.56 -1.61 1.05 0.44
O 1.78 -0.71 0.48 -0.13 -2.07 -0.51
P 2.17 0.57 -0.25 -2.77 2.86 7.61
O 2.92 0.56 -1.40 3.37 -0.62 -6.09
O 2.90 1.31 1.01 0.07 0.06 -1.12
O 0.83 1.45 -0.30 0.46 -0.49 -0.24
P -0.23 1.26 -1.49 -2.00 0.82 2.08
O -0.45 -0.14 -1.78 0.18 -0.78 -0.44
O -1.48 2.07 -0.91 1.50 0.09 -1.65
O 0.27 2.21 -2.58 1.17 0.27 -1.84
H -3.56 -1.33 0.42 2.08 -0.76 -0.60
H -2.37 -1.56 -0.93 0.05 -0.06 -0.94
H -2.41 -2.78 0.39 0.21 0.41 -0.05
H -0.18 -2.45 0.77 -0.37 -0.61 -0.52
H 1.36 -1.45 2.31 0.50 -0.03 0.33
H 0.60 0.18 1.93 0.20 -1.47 -0.22
H 3.49 2.01 0.69 -0.34 -0.33 0.23
H -1.76 1.62 -0.12 -0.47 -0.43 0.86
H 1.00 1.80 -3.11 -0.78 0.48 0.50

## CC(=O)CO[SiH2]N

Energy above the relaxed shape: 0.81 eV

16
positions, forces
C 0.52 -1.34 -2.24 -0.59 -0.03 3.69
C 0.19 -0.57 -0.85 1.47 -4.85 -3.09
O 0.46 -1.17 0.15 0.04 0.34 1.75
C -0.45 0.68 -0.95 1.96 3.50 2.24
O -0.93 1.15 0.27 -0.71 0.10 0.20
Si -0.09 1.15 1.68 0.62 0.76 0.29
N -0.34 -0.07 2.82 -0.14 -0.09 0.01
H -0.42 -1.75 -2.56 -0.62 -0.13 -0.50
H 0.83 -0.56 -2.83 1.05 0.91 -2.01
H 1.20 -2.19 -2.01 -0.21 1.01 -0.34
H -1.18 0.73 -1.65 -2.87 -0.45 -2.29
H 0.26 1.43 -1.37 0.20 -0.51 0.19
H -0.45 2.43 2.36 -0.12 -0.40 -0.15
H 1.34 1.26 1.27 -0.15 -0.17 0.07
H -0.14 -1.03 2.59 -0.11 0.11 0.09
H -1.05 0.04 3.53 0.18 -0.11 -0.14

## CS[C@H]1C=CCC[C@@H]1c1ccccc1

Energy above the relaxed shape: 11.06 eV

30
positions, forces
C 0.98 0.71 -2.99 3.63 -7.94 0.27
S 1.91 0.48 -1.44 1.26 1.02 -0.27
C 0.84 1.28 -0.14 -2.32 -5.68 -3.29
C 0.27 2.44 -0.70 4.26 6.51 -0.50
C -0.93 3.02 -0.55 2.67 4.01 -1.05
C -1.87 2.22 0.04 -7.28 -6.27 0.58
C -1.34 0.83 0.78 1.41 7.04 0.42
C -0.34 0.11 0.03 3.20 6.55 4.53
C 0.12 -1.10 0.50 1.67 4.72 6.79
C 0.56 -1.12 1.86 1.94 4.61 3.63
C 1.09 -2.13 2.56 -5.00 -0.71 -18.53
C 0.84 -3.50 1.73 4.34 0.91 9.40
C 0.37 -3.43 0.60 -4.28 -0.05 -10.68
C 0.06 -2.11 -0.17 -1.12 -10.94 -2.20
H 0.47 -0.40 -2.89 -0.29 3.43 -1.18
H 1.85 0.45 -3.75 -1.93 1.16 1.06
H 0.56 1.63 -3.03 -1.92 2.58 -0.57
H 1.57 1.14 0.54 1.77 1.07 3.16
H 1.25 3.17 -1.03 -3.01 -1.71 0.43
H -1.15 4.21 -0.75 0.71 -3.33 0.06
H -2.59 2.60 0.84 0.98 0.12 -1.65
H -2.63 1.72 -0.94 1.61 1.67 2.61
H -1.05 1.51 1.72 0.32 -2.55 -1.14
H -2.07 0.21 0.98 -4.14 -2.31 1.35
H -0.46 0.05 -0.90 -2.51 -0.72 -7.15
H 0.64 -0.01 2.46 -0.57 -2.95 -1.86
H 1.24 -2.38 3.36 3.58 -3.14 16.09
H 1.10 -4.49 2.23 -0.51 1.52 -0.59
H 0.04 -4.37 0.03 0.80 1.47 0.86
H -0.62 -2.18 -1.01 0.73 -0.09 -0.57